## Reaction enthalpies from bond strengths (computed, isolated molecules, 298.15 K, bond dissociation enthalpies in kJ/mol, ±1.9 kJ/mol)

COOC(C)CCN + Br (hydrogen bromide) → CBr (bromomethane) + CC(CCN)OO
Broken: C-O in COOC(C)CCN 274.9, Br-H in Br (hydrogen bromide) 364.7
Formed: C-Br in CBr (bromomethane) 293.5, O-H in CC(CCN)OO 368.1
ΔH = 639.6 - 661.6 = -22.0 kJ/mol

CN(C)C1CCC1 (dimethylaminocyclobutane) + [H][H] (hydrogen) → CNC (dimethylamine) + C1CCC1 (cyclobutane)
Broken: N-C in CN(C)C1CCC1 (dimethylaminocyclobutane) 346.2, H-H in [H][H] (hydrogen) 435.4
Formed: N-H in CNC (dimethylamine) 392.6, C-H in C1CCC1 (cyclobutane) 417.6
ΔH = 781.6 - 810.2 = -28.6 kJ/mol

COCC(C)(O)O + C (methane) → COCC(C)(O)OC + [H][H] (hydrogen)
Broken: O-H in COCC(C)(O)O 444.5, C-H in C (methane) 438.0
Formed: O-C in COCC(C)(O)OC 344.5, H-H in [H][H] (hydrogen) 435.4
ΔH = 882.5 - 779.9 = 102.6 kJ/mol